# Computed conformers of C=C(C)C[C@@H](F)OC(F)(F)F (isolated molecules, atoms numbered as in the SMILES, hydrogens last, machine-learned potential, ±0.1 kcal/mol)

conformer: shape | energy above the lowest (kcal/mol)
1: C1-C2-C4-C5 116°; C2-C4-C5-F6 176°; C4-C5-O7-C8 151°; C5-O7-C8-F9 -64° | 0.00
2: C1-C2-C4-C5 -89°; C2-C4-C5-F6 175°; C4-C5-O7-C8 152°; C5-O7-C8-F9 -66° | 0.05
3: C1-C2-C4-C5 -110°; C2-C4-C5-F6 64°; C4-C5-O7-C8 152°; C5-O7-C8-F9 -65° | 0.44
4: C1-C2-C4-C5 3°; C2-C4-C5-F6 168°; C4-C5-O7-C8 160°; C5-O7-C8-F9 -179° | 0.65
5: C1-C2-C4-C5 -3°; C2-C4-C5-F6 67°; C4-C5-O7-C8 153°; C5-O7-C8-F9 176° | 0.74